**Enthalpies of isomers of C15H29N, computed (gas phase, 298.15 K, ±1.1 kJ/mol)**

isomer	enthalpy above the lowest of these (kJ/mol)
CN(C)[C@@H]1C[C@@H]1C[C@H]1CCC[C@@H]1C(C)(C)C	0.0
CN(C)[C@@H]1C[C@@H]1C[C@@H]1CCC[C@H]1C(C)(C)C	1.8
CN(C)[C@@H]1C[C@@H]1C[C@H]1CCC[C@H]1C(C)(C)C	16.3
CN(C)[C@@H]1C[C@@H]1C[C@@H]1CCC[C@@H]1C(C)(C)C	18.0